# Electron affinities of radicals (computed, gas phase, 298.15 K, ±0.4 kcal/mol)

radical,anion,electron affinity (kcal/mol)
C=C([O])CC(=O)OC,C=C([O-])CC(=O)OC,48.3
C=C(O)[CH]C(=O)OC,C=C(O)[CH-]C(=O)OC,49.0
C=C([O])CC(C)=O,C=C([O-])CC(C)=O,51.8
C=C(O)[CH]C(C)=O,C=C(O)[CH-]C(C)=O,49.7
[CH2]C(=O)CC(=C)O,C=C(O)CC([CH2-])=O,60.8
C=C([O])CC1CC1,C=C([O-])CC1CC1,43.5
C=C([O])CC1CCC1,C=C([O-])CC1CCC1,43.7